# Bond lengths and angles, computed (gas phase, atoms numbered as in the SMILES, hydrogens last)

## CNC(C)(C)c1c(C)ccc2c1[C@@H](C#N)[C@H](C(C)=O)C2

{"bond": "C1-N2", "length_angstrom": 1.459}
{"bond": "N2-C3", "length_angstrom": 1.472}
{"bond": "C3-C4", "length_angstrom": 1.536}
{"bond": "C3-C5", "length_angstrom": 1.532}
{"bond": "C3-C6", "length_angstrom": 1.542}
{"bond": "C6:C7", "length_angstrom": 1.415}
{"bond": "C7-C8", "length_angstrom": 1.512}
{"bond": "C7:C9", "length_angstrom": 1.400}
{"bond": "C9:C10", "length_angstrom": 1.384}
{"bond": "C10:C11", "length_angstrom": 1.381}
{"bond": "C11:C12", "length_angstrom": 1.396}
{"bond": "C12-C13", "length_angstrom": 1.532}
{"bond": "C13-C14", "length_angstrom": 1.466}
{"bond": "C14#N15", "length_angstrom": 1.157}
{"bond": "C13-C16", "length_angstrom": 1.541}
{"bond": "C16-C17", "length_angstrom": 1.523}
{"bond": "C17-C18", "length_angstrom": 1.508}
{"bond": "C17=O19", "length_angstrom": 1.211}
{"bond": "C16-C20", "length_angstrom": 1.537}
{"bond": "C12:C6", "length_angstrom": 1.408}
{"bond": "C20-C11", "length_angstrom": 1.505}
{"bond": "C1-H21", "length_angstrom": 1.090}
{"bond": "C1-H22", "length_angstrom": 1.087}
{"bond": "C1-H23", "length_angstrom": 1.094}
{"bond": "N2-H24", "length_angstrom": 1.013}
{"bond": "C4-H25", "length_angstrom": 1.087}
{"bond": "C4-H26", "length_angstrom": 1.092}
{"bond": "C4-H27", "length_angstrom": 1.085}
{"bond": "C5-H28", "length_angstrom": 1.088}
{"bond": "C5-H29", "length_angstrom": 1.092}
{"bond": "C5-H30", "length_angstrom": 1.090}
{"bond": "C8-H31", "length_angstrom": 1.087}
{"bond": "C8-H32", "length_angstrom": 1.088}
{"bond": "C8-H33", "length_angstrom": 1.088}
{"bond": "C9-H34", "length_angstrom": 1.082}
{"bond": "C10-H35", "length_angstrom": 1.082}
{"bond": "C13-H36", "length_angstrom": 1.083}
{"bond": "C16-H37", "length_angstrom": 1.092}
{"bond": "C18-H38", "length_angstrom": 1.091}
{"bond": "C18-H39", "length_angstrom": 1.089}
{"bond": "C18-H40", "length_angstrom": 1.086}
{"bond": "C20-H41", "length_angstrom": 1.088}
{"bond": "C20-H42", "length_angstrom": 1.092}

{"angle": "C1-N2-C3", "value_degrees": 115.1}
{"angle": "N2-C3-C4", "value_degrees": 109.2}
{"angle": "N2-C3-C5", "value_degrees": 107.8}
{"angle": "N2-C3-C6", "value_degrees": 107.7}
{"angle": "C4-C3-C5", "value_degrees": 107.7}
{"angle": "C4-C3-C6", "value_degrees": 116.4}
{"angle": "C5-C3-C6", "value_degrees": 107.8}
{"angle": "C3-C6-C7", "value_degrees": 124.9}
{"angle": "C3-C6-C12", "value_degrees": 118.5}
{"angle": "C7-C6-C12", "value_degrees": 116.4}
{"angle": "C6-C7-C8", "value_degrees": 125.4}
{"angle": "C6-C7-C9", "value_degrees": 119.8}
{"angle": "C8-C7-C9", "value_degrees": 114.7}
{"angle": "C7-C9-C10", "value_degrees": 122.8}

## CN[C@@](C)(O)c1ncc2c(n1)[C@@](S)(Cl)CC2

{"bond": "C1-N2", "length_angstrom": 1.456}
{"bond": "N2-C3", "length_angstrom": 1.450}
{"bond": "C3-C4", "length_angstrom": 1.522}
{"bond": "C3-O5", "length_angstrom": 1.403}
{"bond": "C3-C6", "length_angstrom": 1.532}
{"bond": "C6:N7", "length_angstrom": 1.331}
{"bond": "N7:C8", "length_angstrom": 1.341}
{"bond": "C8:C9", "length_angstrom": 1.380}
{"bond": "C9:C10", "length_angstrom": 1.392}
{"bond": "C10:N11", "length_angstrom": 1.318}
{"bond": "C10-C12", "length_angstrom": 1.509}
{"bond": "C12-S13", "length_angstrom": 1.790}
{"bond": "C12-Cl14", "length_angstrom": 1.814}
{"bond": "C12-C15", "length_angstrom": 1.537}
{"bond": "C15-C16", "length_angstrom": 1.542}
{"bond": "N11:C6", "length_angstrom": 1.341}
{"bond": "C16-C9", "length_angstrom": 1.502}
{"bond": "C1-H17", "length_angstrom": 1.098}
{"bond": "C1-H18", "length_angstrom": 1.087}
{"bond": "C1-H19", "length_angstrom": 1.087}
{"bond": "N2-H20", "length_angstrom": 1.011}
{"bond": "C4-H21", "length_angstrom": 1.089}
{"bond": "C4-H22", "length_angstrom": 1.087}
{"bond": "C4-H23", "length_angstrom": 1.089}
{"bond": "O5-H24", "length_angstrom": 0.966}
{"bond": "C8-H25", "length_angstrom": 1.083}
{"bond": "S13-H26", "length_angstrom": 1.340}
{"bond": "C15-H27", "length_angstrom": 1.091}
{"bond": "C15-H28", "length_angstrom": 1.086}
{"bond": "C16-H29", "length_angstrom": 1.091}
{"bond": "C16-H30", "length_angstrom": 1.088}

{"angle": "C1-N2-C3", "value_degrees": 114.4}
{"angle": "N2-C3-C4", "value_degrees": 108.5}
{"angle": "N2-C3-O5", "value_degrees": 108.3}
{"angle": "N2-C3-C6", "value_degrees": 111.8}
{"angle": "C4-C3-O5", "value_degrees": 110.0}
{"angle": "C4-C3-C6", "value_degrees": 109.0}
{"angle": "O5-C3-C6", "value_degrees": 109.3}
{"angle": "C3-C6-N7", "value_degrees": 117.6}
{"angle": "C3-C6-N11", "value_degrees": 116.4}
{"angle": "N7-C6-N11", "value_degrees": 126.0}
{"angle": "C6-N7-C8", "value_degrees": 118.1}
{"angle": "N7-C8-C9", "value_degrees": 120.7}
{"angle": "C8-C9-C10", "value_degrees": 115.8}
{"angle": "C8-C9-C16", "value_degrees": 133.4}